Reaction energies, calculated (isolated molecules, 298.15 K, ±2 kJ/mol)

reaction	type	ΔH (kJ/mol)	Gibbs energy of reaction (kJ/mol)
C=CC(C=O)CN + [H][H] -> C=CC(CN)CO	hydrogenation of the C=O bond	-78	-40
C=CC(C=O)CN + Cl -> CC(Cl)C(C=O)CN	addition of hydrogen chloride to the C=C bond	-70	-23
C#CCCC(C=C)=NC + [H][H] -> C#CCCC(C=C)NC	hydrogenation of the C=N bond	-75	-37
C#CCCC(C=C)=NC + C=CC=C -> C#CCCC(=NC)C1CC=CCC1	Diels-Alder reaction with 1,3-butadiene	-155	-93
CC(CC#N)CC=O + OO -> CC(CC#N)CC(=O)O + O	oxidation of the C(=O)-H group with hydrogen peroxide	-371	-365
CC(CC#N)CC=O + O -> CC(CC#N)CC(O)O	hydration of the carbonyl group	-27	21